## Letter cut from lithium fluoride, Li14F14, heated, 1.5 ps at each temperature, computed

| temperature (K) | bonds left from before heating | pieces | outcome |
| --- | --- | --- | --- |
| 300 | 91% | 1 | bends but holds |
| 700 | 78% | 1 | rearranges |
| 1100 | 76% | 1 | rearranges |
| 1600 | 56% | 1 | loses its order |
| 2200 | 40% | 1 | loses its order |